Enthalpies of isomers of C9H12OS, calculated (isolated molecules, 298.15 K, ±0.9 kJ/mol)

isomer,relative enthalpy (kJ/mol)
C#C[C@H]1CCCS[C@H](C=O)C1,0.0
C#C[C@H]1CCCS[C@@H](C=O)C1,1.3